# Conformers (calculated, gas phase, atoms numbered as in the SMILES, hydrogens last, from a machine-learned potential, ±0.1 kcal/mol)

## O=C(/C=C(\O)S)Cc1ccc([N+](=O)[O-])cc1

conformer: shape | relative energy (kcal/mol)
- 1: O1-C2-C3-C4 0°; C3-C4-O5-H18 0°; C3-C4-S6-H19 -180°; O1-C2-C7-C8 -87°; C2-C7-C8-C9 65°; hydrogen bond O5-H···O1 1.58 Å | 0.00
- 2: O1-C2-C3-C4 0°; C3-C4-O5-H18 0°; C3-C4-S6-H19 -178°; O1-C2-C7-C8 100°; C2-C7-C8-C9 -67°; hydrogen bond O5-H···O1 1.59 Å | 0.05
- 3: O1-C2-C3-C4 0°; C3-C4-O5-H18 0°; C3-C4-S6-H19 -179°; O1-C2-C7-C8 114°; C2-C7-C8-C9 -62°; hydrogen bond O5-H···O1 1.59 Å | 0.17
- 4: O1-C2-C3-C4 0°; C3-C4-O5-H18 0°; C3-C4-S6-H19 180°; O1-C2-C7-C8 9°; C2-C7-C8-C9 89°; hydrogen bond O5-H···O1 1.60 Å | 0.78
- 5: O1-C2-C3-C4 0°; C3-C4-O5-H18 0°; C3-C4-S6-H19 0°; O1-C2-C7-C8 109°; C2-C7-C8-C9 -65°; hydrogen bond O5-H···O1 1.59 Å | 0.85

## O=C(/C=C(\O)[N+](=O)[O-])CC(F)(F)F

- 1: O1-C2-C3-C4 -1°; C3-C4-O5-H15 0°; C3-C4-N6-O7 179°; O1-C2-C9-C10 110°; C2-C9-C10-F11 67°; hydrogen bond O5-H···O1 1.66 Å | 0.00
- 2: O1-C2-C3-C4 0°; C3-C4-O5-H15 0°; C3-C4-N6-O7 -178°; O1-C2-C9-C10 0°; C2-C9-C10-F11 180°; hydrogen bond O5-H···O1 1.67 Å | 0.57
- 3: O1-C2-C3-C4 171°; C3-C4-O5-H15 179°; C3-C4-N6-O7 0°; O1-C2-C9-C10 95°; C2-C9-C10-F11 59°; hydrogen bond O5-H···O8 1.87 Å | 4.18
- 4: O1-C2-C3-C4 -180°; C3-C4-O5-H15 180°; C3-C4-N6-O7 0°; O1-C2-C9-C10 1°; C2-C9-C10-F11 -61°; hydrogen bond O5-H···O8 1.87 Å | 4.22

## O=C(/C=C(/O)[N+](=O)[O-])CC1CC1

- 1: O1-C2-C3-C4 108°; C3-C4-O5-H14 179°; C3-C4-N6-O7 179°; O1-C2-C9-C10 94°; C2-C9-C10-C11 154°; hydrogen bond O5-H···O7 1.92 Å | 0.00
- 2: O1-C2-C3-C4 -99°; C3-C4-O5-H14 -178°; C3-C4-N6-O7 -1°; O1-C2-C9-C10 6°; C2-C9-C10-C11 -86°; hydrogen bond O5-H···O8 1.92 Å | 0.22
- 3: O1-C2-C3-C4 106°; C3-C4-O5-H14 180°; C3-C4-N6-O7 -1°; O1-C2-C9-C10 151°; C2-C9-C10-C11 160°; hydrogen bond O5-H···O8 1.92 Å | 0.57
- 4: O1-C2-C3-C4 -103°; C3-C4-O5-H14 -178°; C3-C4-N6-O7 179°; O1-C2-C9-C10 -179°; C2-C9-C10-C11 149°; hydrogen bond O5-H···O7 1.92 Å | 0.61

## O=C(/C=C(/O)[N+](=O)[O-])CCCO

- 1: O1-C2-C3-C4 -105°; C3-C4-O5-H14 -178°; C3-C4-N6-O7 -1°; O1-C2-C9-C10 -53°; C2-C9-C10-C11 -70°; hydrogen bond O5-H···O8 1.92 Å | 0.00
- 2: O1-C2-C3-C4 -107°; C3-C4-O5-H14 -179°; C3-C4-N6-O7 -180°; O1-C2-C9-C10 29°; C2-C9-C10-C11 -74°; hydrogen bond O5-H···O7 1.93 Å; hydrogen bond O12-H···O1 1.88 Å | 0.49
- 3: O1-C2-C3-C4 -111°; C3-C4-O5-H14 -178°; C3-C4-N6-O7 -179°; O1-C2-C9-C10 -83°; C2-C9-C10-C11 52°; hydrogen bond O5-H···O7 1.92 Å; hydrogen bond O12-H···O1 2.18 Å | 0.51
- 4: O1-C2-C3-C4 95°; C3-C4-O5-H14 178°; C3-C4-N6-O7 2°; O1-C2-C9-C10 124°; C2-C9-C10-C11 -63°; hydrogen bond O5-H···O8 1.91 Å | 0.62
- 5: O1-C2-C3-C4 107°; C3-C4-O5-H14 178°; C3-C4-N6-O7 1°; O1-C2-C9-C10 47°; C2-C9-C10-C11 55°; hydrogen bond O5-H···O8 1.92 Å | 1.75

## O=C(/C=C(\O)[N+](=O)[O-])CCCO

- 1: O1-C2-C3-C4 -1°; C3-C4-O5-H14 0°; C3-C4-N6-O7 -1°; O1-C2-C9-C10 -11°; C2-C9-C10-C11 -71°; hydrogen bond O5-H···O1 1.64 Å | 0.00
- 2: O1-C2-C3-C4 1°; C3-C4-O5-H14 -1°; C3-C4-N6-O7 -177°; O1-C2-C9-C10 3°; C2-C9-C10-C11 -177°; hydrogen bond O5-H···O1 1.65 Å | 0.31
- 3: O1-C2-C3-C4 0°; C3-C4-O5-H14 0°; C3-C4-N6-O7 -179°; O1-C2-C9-C10 -1°; C2-C9-C10-C11 178°; hydrogen bond O5-H···O1 1.65 Å | 0.65
- 4: O1-C2-C3-C4 -1°; C3-C4-O5-H14 0°; C3-C4-N6-O7 -178°; O1-C2-C9-C10 52°; C2-C9-C10-C11 77°; hydrogen bond O5-H···O1 1.63 Å | 0.68
- 5: O1-C2-C3-C4 0°; C3-C4-O5-H14 0°; C3-C4-N6-O7 -180°; O1-C2-C9-C10 101°; C2-C9-C10-C11 177°; hydrogen bond O5-H···O1 1.63 Å | 0.80

## O=C(/C=C(/O)[N+](=O)[O-])CCCl

- 1: O1-C2-C3-C4 106°; C3-C4-O5-H13 180°; C3-C4-N6-O7 -1°; O1-C2-C9-C10 -18°; C2-C9-C10-Cl11 178°; hydrogen bond O5-H···O8 1.92 Å | 0.00
- 2: O1-C2-C3-C4 117°; C3-C4-O5-H13 179°; C3-C4-N6-O7 179°; O1-C2-C9-C10 63°; C2-C9-C10-Cl11 64°; hydrogen bond O5-H···O7 1.93 Å | 0.17